Dissociation curves of C=C[C@@H]1C[C@@H]1Cl and formamide, NC=O, Cl···H (computed, gas phase, molecules kept rigid in the shapes that they have in contact, zero with the same shapes far apart, machine-learned potential, ±0.4 kJ/mol)

distance (Å): energy (kJ/mol)
2.08: -11.5
2.28: -21.2
2.48: -23.3
2.68: -22.1
2.88: -19.5
3.18: -15.2
3.48: -11.5
3.98: -7.1
4.48: -4.5
5.48: -2.1
6.48: -1.1
8.48: -0.4